Computed positions (Å), relaxed molecules. Atoms in the order of the SMILES, hydrogens last

C=C/C=C(/CCO)C(=O)[C@H]1CO1:

Bonds of each atom but hydrogen, with their lengths:
C1: C2 1.340, H13 1.080, H14 1.082
C2: C1 1.340, C3 1.453, H15 1.082
C3: C2 1.453, C4 1.351, H16 1.086
C4: C3 1.351, C5 1.508, C8 1.485
C5: C4 1.508, C6 1.533, H17 1.091, H18 1.091
C6: C5 1.533, O7 1.407, H19 1.090, H20 1.097
O7: C6 1.407, H21 0.966
C8: C4 1.485, O9 1.219, C10 1.506
O9: C8 1.219
C10: C8 1.506, C11 1.464, O12 1.431, H22 1.082
C11: C10 1.464, O12 1.424, H23 1.080, H24 1.082
O12: C10 1.431, C11 1.424

Angles: C1–C2–C3 122°, C2–C3–C4 128°, C3–C4–C5 121°, C3–C4–C8 122°, C5–C4–C8 118°, C4–C5–C6 115°, C5–C6–O7 114°, C4–C8–O9 122°, C4–C8–C10 119°, O9–C8–C10 120°, C8–C10–C11 118°, C8–C10–O12 115°, C11–C10–O12 59°, C10–C11–O12 59°, C10–O12–C11 62°

atom x y z
C1 2.536 0.425 -2.409
C2 1.720 0.458 -1.346
C3 0.514 -0.351 -1.289
C4 -0.415 -0.393 -0.309
C5 -1.510 -1.429 -0.333
C6 -1.203 -2.702 0.464
O7 -1.408 -2.573 1.850
C8 -0.344 0.507 0.870
O9 -0.610 0.113 1.992
C10 0.007 1.956 0.655
C11 -0.232 2.900 1.748
O12 1.084 2.435 1.466
H13 3.441 1.014 -2.440
H14 2.313 -0.198 -3.265
H15 1.988 1.074 -0.498
H16 0.388 -1.045 -2.115
H17 -2.446 -1.012 0.043
H18 -1.670 -1.715 -1.374
H19 -1.876 -3.491 0.128
H20 -0.178 -3.021 0.240
H21 -1.048 -1.719 2.123
H22 0.016 2.311 -0.367
H23 -0.658 2.517 2.664
H24 -0.410 3.938 1.502

CS(=O)(=O)[C@](N)(O)CN:

Bonds of each atom but hydrogen, with their lengths:
C1: S2 1.766, H10 1.084, H11 1.089, H12 1.086
S2: C1 1.766, O3 1.441, O4 1.442, C5 1.853
O3: S2 1.441
O4: S2 1.442
C5: S2 1.853, N6 1.431, O7 1.382, C8 1.537
N6: C5 1.431, H13 1.012, H14 1.011
O7: C5 1.382, H15 0.978
C8: C5 1.537, N9 1.458, H16 1.093, H17 1.088
N9: C8 1.458, H18 1.011, H19 1.009

Angles: C1–S2–O3 109°, C1–S2–O4 108°, C1–S2–C5 104°, O3–S2–O4 119°, O3–S2–C5 107°, O4–S2–C5 108°, S2–C5–N6 111°, S2–C5–O7 108°, S2–C5–C8 106°, N6–C5–O7 110°, N6–C5–C8 112°, O7–C5–C8 111°, C5–C8–N9 109°

atom x y z
C1 0.030 -0.233 2.439
S2 -0.329 0.717 0.994
O3 -1.709 1.129 1.046
O4 0.697 1.721 0.855
C5 -0.163 -0.489 -0.403
N6 -1.289 -1.371 -0.441
O7 0.992 -1.221 -0.204
C8 -0.062 0.358 -1.682
N9 1.314 0.814 -1.834
H10 1.051 -0.593 2.381
H11 -0.099 0.457 3.271
H12 -0.680 -1.051 2.517
H13 -2.143 -0.876 -0.218
H14 -1.159 -2.122 0.223
H15 1.667 -0.742 -0.725
H16 -0.808 1.157 -1.655
H17 -0.308 -0.319 -2.497
H18 1.482 1.636 -1.270
H19 1.522 1.025 -2.798

N#C[C@H]1C[C@H]1/C=C/CCl:

Bonds of each atom but hydrogen, with their lengths:
N1: C2 1.157
C2: N1 1.157, C3 1.439
C3: C2 1.439, C4 1.512, C5 1.524, H10 1.079
C4: C3 1.512, C5 1.491, H11 1.079, H12 1.079
C5: C3 1.524, C4 1.491, C6 1.478, H13 1.082
C6: C5 1.478, C7 1.333, H14 1.086
C7: C6 1.333, C8 1.486, H15 1.083
C8: C7 1.486, Cl9 1.796, H16 1.086, H17 1.086
Cl9: C8 1.796

Angles: N1–C2–C3 180°, C2–C3–C4 118°, C2–C3–C5 118°, C4–C3–C5 59°, C3–C4–C5 61°, C3–C5–C4 60°, C3–C5–C6 120°, C4–C5–C6 122°, C5–C6–C7 125°, C6–C7–C8 123°, C7–C8–Cl9 110°

atom x y z
N1 -0.846 -2.323 1.873
C2 0.100 -1.682 1.694
C3 1.270 -0.876 1.468
C4 1.827 -0.794 0.065
C5 1.128 0.393 0.636
C6 -0.210 0.815 0.170
C7 -0.739 0.507 -1.014
C8 -2.113 0.912 -1.409
Cl9 -2.062 1.968 -2.861
H10 1.966 -0.855 2.292
H11 1.312 -1.373 -0.686
H12 2.901 -0.761 -0.030
H13 1.764 1.195 0.986
H14 -0.793 1.407 0.869
H15 -0.175 -0.063 -1.742
H16 -2.608 1.474 -0.623
H17 -2.723 0.057 -1.687